Computed deprotonation enthalpies (isolated molecules, 298.15 K, ±0.5 kcal/mol):

C=C(C)C(N)(O)COC

ion formed	atom	deprotonation enthalpy (kcal/mol)
C=C(C)C(N)([O-])COC	O	367.7
C=C(C)C([NH-])(O)COC	N	379.3

CCCC(=O)C=CCF

ion formed	atom	deprotonation enthalpy (kcal/mol)
CC[CH-]C(=O)C=CCF	C	356.5

NC(C=O)C(=O)O

ion formed	atom	deprotonation enthalpy (kcal/mol)
N[C-](C=O)C(=O)O	C	329.8
NC(C=O)C(=O)[O-]	O	330.8

O=[N+]([O-])CC(F)F

ion formed	atom	deprotonation enthalpy (kcal/mol)
O=[N+]([O-])[CH-]C(F)F	C	340.4

CCC1COC(C=O)C1

ion formed	atom	deprotonation enthalpy (kcal/mol)
CCC1CO[C-](C=O)C1	C	366.4

O=S(=O)(CS)NCCO

ion formed	atom	deprotonation enthalpy (kcal/mol)
O=S(=O)(C[S-])NCCO	S	324.4
O=S(=O)(CS)[N-]CCO	N	335.9
O=S(=O)([CH-]S)NCCO	C	352.0

CC(=O)OC1CC1

ion formed	atom	deprotonation enthalpy (kcal/mol)
[CH2-]C(=O)OC1CC1	C	371.1

O=C(O)c1cccnn1

ion formed	atom	deprotonation enthalpy (kcal/mol)
O=C([O-])c1cccnn1	O	339.4